A distorted molecule, computed forces (eV/Å, ±0.009) and positions (Å). Atoms in the order of the SMILES, hydrogens last

**C#C/C=C/OCC(=C)c1ccc(C(F)(F)F)cc1**

Energy above the relaxed shape: 10.63 eV

{"atoms": ["C", "C", "C", "C", "O", "C", "C", "C", "C", "C", "C", "C", "C", "F", "F", "F", "C", "C", "H", "H", "H", "H", "H", "H", "H", "H", "H", "H", "H"],
 "forces": [[0.82, -2.35, -1.19], [0.73, 1.71, 0.64], [16.29, 0.1, 5.22], [-11.9, -1.14, -3.81], [0.95, -0.88, -0.32], [-8.9, -0.2, -3.95], [4.65, -8.33, -0.27], [2.06, 11.95, -1.46], [-4.09, -4.38, -0.2], [9.41, -10.04, 6.56], [-8.29, -2.26, -0.97], [9.64, 10.19, -2.18], [-6.26, -8.98, 4.36], [0.49, 0.36, -2.92], [-2.06, 1.04, 1.59], [0.18, -0.48, -1.66], [-4.69, 0.74, 0.24], [5.39, 1.48, -1.61], [-2.6, 2.58, 1.41], [-1.68, -0.14, -1.05], [-0.98, -0.39, -0.64], [2.94, 3.51, -0.86], [2.0, -2.39, 4.89], [-0.76, -0.5, 0.32], [-1.81, -0.38, 0.72], [-4.62, 13.14, -6.09], [3.67, -0.6, 1.07], [1.73, -4.28, 1.94], [-2.3, 0.93, 0.21]],
 "positions": [[5.9, -1.39, -1.78], [4.78, -0.95, -1.52], [3.62, 0.0, -1.04], [2.62, -0.35, -1.57], [1.43, 0.28, -1.23], [1.69, 1.21, -0.18], [0.08, 1.75, 0.04], [-0.28, 2.91, 0.11], [-0.89, 0.81, 0.37], [-2.3, 0.96, -0.02], [-3.16, 0.15, 0.53], [-2.99, -1.16, 1.03], [-4.0, -1.92, 1.15], [-4.0, -2.54, 2.59], [-3.76, -2.99, 0.25], [-5.22, -1.42, 1.22], [-1.59, -1.4, 1.14], [-0.68, -0.45, 1.0], [6.75, -2.16, -2.19], [4.1, 0.58, -0.21], [2.65, -1.11, -2.3], [2.13, 2.02, -0.51], [1.68, 0.82, 0.71], [-1.17, 3.47, 0.28], [0.61, 3.6, -0.2], [-2.57, 1.72, -0.33], [-4.39, 0.42, 0.24], [-1.44, -2.21, 1.67], [0.44, -0.82, 1.11]]}